Effects of one substituent (computed, isolated molecules, 298.15 K, ±0.5 kcal/mol)

Bond dissociation enthalpy:

substituent: molecule, product, bond dissociation enthalpy (kcal/mol)
- methoxymethyl: COCC(N)CS(C)(=O)=O, COCC(N)[CH]S(C)(=O)=O + [H], 99.8
- cyanomethyl: CS(=O)(=O)CC(N)CC#N, CS(=O)(=O)[CH]C(N)CC#N + [H], 100.7
- 2-furyl: CS(=O)(=O)CC(N)c1ccco1, CS(=O)(=O)[CH]C(N)c1ccco1 + [H], 101.0
- aminomethyl: CS(=O)(=O)CC(N)CN, CS(=O)(=O)[CH]C(N)CN + [H], 101.6
- hydroxy: CS(=O)(=O)CC(N)O, CS(=O)(=O)[CH]C(N)O + [H], 102.3

- tert-butyl: CC(=O)CCC(=O)OC(C)CC(C)(C)C, CC(=O)CCC(=O)OC(C)[CH]C(C)(C)C + [H], 98.8
- 2-oxopropyl: CC(=O)CCC(=O)OC(C)CCC(C)=O, CC(=O)C[CH]C(C)OC(=O)CCC(C)=O + [H], 99.2
- benzyl: CC(=O)CCC(=O)OC(C)CCc1ccccc1, CC(=O)CCC(=O)OC(C)[CH]Cc1ccccc1 + [H], 99.3
- fluoro: CC(=O)CCC(=O)OC(C)CF, CC(=O)CCC(=O)OC(C)[CH]F + [H], 100.4
- hydroxymethyl: CC(=O)CCC(=O)OC(C)CCO, CC(=O)CCC(=O)OC(C)[CH]CO + [H], 100.8

Deprotonation enthalpy:

substituent: molecule, product, deprotonation enthalpy (kcal/mol)
- carboxymethyl: O=C(O)CCSC(=O)CS, O=C(O)CCSC(=O)[CH-]S, 336.0
- 2-thienyl: O=C(CS)SCc1cccs1, O=C([CH-]S)SCc1cccs1, 346.6
- methoxymethyl: COCCSC(=O)CS, COCCSC(=O)[CH-]S, 347.7
- ethyl: CCCSC(=O)CS, CCCSC(=O)[CH-]S, 350.2
- H: CSC(=O)CS, CSC(=O)[CH-]S, 351.1